Conformers of C#C[C@H]1[C@H]2CCCC[C@@H]2C[C@@H]2NCCC[C@H]12 (calculated, gas phase, atoms numbered as in the SMILES, hydrogens last, ±0.1 kcal/mol):

conformer	shape	relative energy (kcal/mol)
1	differs in other angles	0.00
2	differs in other angles	2.32
3	differs in other angles	4.39
4	differs in other angles	6.08